Calculated enthalpies of homolysis (isolated molecules, 298.15 K, ±1.9 kJ/mol):

OCc1nc[nH]n1

bond: radicals formed | enthalpy of homolysis (kJ/mol)
C-H: O[CH]c1nc[nH]n1 + hydrogen atom, [H] | 350
C-O: hydroxyl radical, [OH] + [CH2]c1nc[nH]n1 | 353
N-H: OCC1=N[N]C=N1 + hydrogen atom, [H] | 446
O-H: [O]Cc1nc[nH]n1 + hydrogen atom, [H] | 449
C-C: [CH2]O + [c]1nc[nH]n1 | 451
C-H: OCc1n[c][nH]n1 + hydrogen atom, [H] | 496

OCc1ncc(Cl)s1

C-H: O[CH]c1ncc(Cl)s1 + hydrogen atom, [H] | 329
C-O: hydroxyl radical, [OH] + [CH2]c1ncc(Cl)s1 | 335
C-Cl: OCc1nc[c]s1 + chlorine atom, [Cl] | 408
C-C: [CH2]O + Clc1cn[c]s1 | 417
O-H: [O]Cc1ncc(Cl)s1 + hydrogen atom, [H] | 443
C-H: OCc1n[c]c(Cl)s1 + hydrogen atom, [H] | 487

OCc1ncc2c(n1)CCC2Cc1cn[nH]n1

C-C: OCc1ncc2c(n1)CC[CH]2 + [CH2]c1cn[nH]n1 | 287
C-H: O[CH]c1ncc2c(n1)CCC2Cc1cn[nH]n1 + hydrogen atom, [H] | 335
C-O: hydroxyl radical, [OH] + [CH2]c1ncc2c(n1)CCC2Cc1cn[nH]n1 | 361
C-H: OCc1ncc2c(n1)CC[C]2Cc1cn[nH]n1 + hydrogen atom, [H] | 364
C-H: OCc1ncc2c(n1)[CH]CC2Cc1cn[nH]n1 + hydrogen atom, [H] | 369
C-H: OCc1ncc2c(n1)CCC2[CH]c1cn[nH]n1 + hydrogen atom, [H] | 378
C-H: OCc1ncc2c(n1)C[CH]C2Cc1cn[nH]n1 + hydrogen atom, [H] | 410
C-C: [CH2]O + [c]1ncc2c(n1)CCC2Cc1cn[nH]n1 | 420
C-H: OCc1n[c]c2c(n1)CCC2Cc1cn[nH]n1 + hydrogen atom, [H] | 444
O-H: [O]Cc1ncc2c(n1)CCC2Cc1cn[nH]n1 + hydrogen atom, [H] | 457
N-H: OCc1ncc2c(n1)CCC2CC1=N[N]N=C1 + hydrogen atom, [H] | 457
C-C: [CH2]C1CCc2nc(CO)ncc21 + [c]1cn[nH]n1 | 469
C-H: OCc1ncc2c(n1)CCC2Cc1[c]n[nH]n1 + hydrogen atom, [H] | 502